## Conformers, calculated (isolated molecules, atoms numbered as in the SMILES, hydrogens last, ±0.004 eV)

### N/C=C/C=C\C=C\C1CCC1

{"conformer": "1", "shape": "H12-N1-C2-C3 -151°; C2-C3-C4-C5 -179°; C4-C5-C6-C7 -180°; C6-C7-C8-C9 -128°", "energy_above_the_lowest_ev": 0.000}
{"conformer": "2", "shape": "H12-N1-C2-C3 -19°; C2-C3-C4-C5 -180°; C4-C5-C6-C7 180°; C6-C7-C8-C9 -132°", "energy_above_the_lowest_ev": 0.048}
{"conformer": "3", "shape": "H12-N1-C2-C3 -18°; C2-C3-C4-C5 -177°; C4-C5-C6-C7 38°; C6-C7-C8-C9 127°", "energy_above_the_lowest_ev": 0.136}
{"conformer": "4", "shape": "H12-N1-C2-C3 -21°; C2-C3-C4-C5 -38°; C4-C5-C6-C7 171°; C6-C7-C8-C9 127°", "energy_above_the_lowest_ev": 0.152}

### CC(C)(CNC(=O)c1nnns1)c1cnccn1

{"conformer": "1", "shape": "C1-C2-C4-N5 -178°; C2-C4-N5-C6 103°; C4-N5-C6-O7 1°; N5-C6-C8-N9 1°; C1-C2-C13-C14 61°", "energy_above_the_lowest_ev": 0.000}
{"conformer": "2", "shape": "C1-C2-C4-N5 62°; C2-C4-N5-C6 93°; C4-N5-C6-O7 9°; N5-C6-C8-N9 2°; C1-C2-C13-C14 146°", "energy_above_the_lowest_ev": 0.089}
{"conformer": "3", "shape": "C1-C2-C4-N5 67°; C2-C4-N5-C6 111°; C4-N5-C6-O7 3°; N5-C6-C8-N9 -1°; C1-C2-C13-C14 -176°", "energy_above_the_lowest_ev": 0.114}